Computed conformers (isolated molecules, atoms numbered as in the SMILES, hydrogens last, ±0.1 kcal/mol)

NS(=O)(=O)[C@]1(Cl)C[C@@H](O[C@@H]2CCOC2)SS1:

conformer,shape,relative energy (kcal/mol)
1,H17-N1-S2-O3 -180°; N1-S2-C5-Cl6 -69°; C7-C8-O9-C10 -166°; C8-O9-C10-C11 -170°,0.00
2,H17-N1-S2-O3 150°; N1-S2-C5-Cl6 53°; C7-C8-O9-C10 -164°; C8-O9-C10-C11 -170°,0.39
3,H17-N1-S2-O3 -47°; N1-S2-C5-Cl6 -69°; C7-C8-O9-C10 -144°; C8-O9-C10-C11 -73°,0.45
4,H17-N1-S2-O3 177°; N1-S2-C5-Cl6 -69°; C7-C8-O9-C10 -167°; C8-O9-C10-C11 -86°,0.50
5,H17-N1-S2-O3 -3°; N1-S2-C5-Cl6 -71°; C7-C8-O9-C10 -146°; C8-O9-C10-C11 -75°,0.53

NS(=O)(=O)[C@]1(Cl)CC[C@H](CO)[C@H](F)N1C#C[C@@H]1CCCCCN1:

conformer,shape,relative energy (kcal/mol)
1,H24-N1-S2-O3 52°; N1-S2-C5-Cl6 -60°; C8-C9-C10-O11 176°; C9-C10-O11-H33 168°,0.00
2,H24-N1-S2-O3 51°; N1-S2-C5-Cl6 -60°; C8-C9-C10-O11 179°; C9-C10-O11-H33 -75°,0.98
3,H24-N1-S2-O3 -180°; N1-S2-C5-Cl6 -58°; C8-C9-C10-O11 67°; C9-C10-O11-H33 -86°,1.38
4,H24-N1-S2-O3 179°; N1-S2-C5-Cl6 -161°; C8-C9-C10-O11 176°; C9-C10-O11-H33 -74°,2.30
5,H24-N1-S2-O3 -17°; N1-S2-C5-Cl6 -169°; C8-C9-C10-O11 175°; C9-C10-O11-H33 175°,2.79